Tautomeric equilibria (calculated, gas phase, 298.15 K, machine-learned potential, ±0.4 kcal/mol)

tautomer A: tautomer B | ΔH (A to B) (kcal/mol) | ΔG (A to B) (kcal/mol) | B at equilibrium (%)
O=CN1CC(S)CC1=O: O=CN1CC(S)C=C1O | 19.0 | 19.2 | <1
C#CC1CC(C)C(=O)O1: C#CC1CC(C)=C(O)O1 | 23.8 | 23.0 | <1